Calculated geometry (isolated molecules, Å, at the energy minimum):

CP(C)/N=C/C=C/[SiH3], C5H12NPSi

Rotational constants (GHz): 4.653, 0.424, 0.406

20
CP(C)/N=C/C=C/[SiH3]
P 1.54 2.08 0.02
H -2.52 -1.01 -0.73
H -0.78 -1.08 1.79
H -2.60 -2.98 2.41
H 3.94 2.05 -0.19
C -1.14 -0.79 0.81
Si -3.21 -2.69 1.09
C 3.21 1.37 0.24
C -0.37 0.26 0.15
H -3.21 -3.92 0.27
C 1.36 1.86 -1.79
N 0.66 0.77 0.70
H 2.11 2.48 -2.28
H 0.38 2.20 -2.14
H -0.74 0.56 -0.84
C -2.22 -1.36 0.26
H -4.61 -2.27 1.28
H 3.29 0.39 -0.24
H 3.41 1.26 1.30
H 1.51 0.82 -2.09

CP(C)/N=C\C=C\[SiH3], C5H12NPSi

Rotational constants (GHz): 3.690, 0.527, 0.490

20
CP(C)/N=C\C=C\[SiH3]
H -1.57 0.88 2.58
H -1.40 3.60 1.84
H -0.77 -0.40 1.66
C 0.90 -1.91 -1.50
H 1.97 -1.89 -1.71
Si -0.08 -3.45 -1.83
H 0.36 3.30 1.90
H 2.19 0.37 -1.13
C 0.36 -0.78 -0.99
P -0.80 1.72 0.44
C -0.72 0.66 1.94
C -0.52 3.34 1.25
H -0.37 4.10 0.49
H -1.49 -3.18 -1.48
H 0.03 -3.84 -3.25
N 0.80 1.50 -0.17
H -0.69 -0.73 -0.76
H 0.21 0.84 2.49
H 0.43 -4.56 -1.00
C 1.16 0.42 -0.75

CS(=O)(=O)/C=C\C=N\[C@@H]1CO1, C6H9NO3S

Rotational constants (GHz): 2.215, 0.471, 0.438

20
CS(=O)(=O)/C=C\C=N\[C@@H]1CO1
H -2.25 0.43 1.25
O 1.89 1.68 2.92
H -2.10 -1.59 -2.75
N -1.76 -0.94 -0.79
H 2.74 2.48 0.34
H 1.21 3.32 0.74
H 1.24 2.03 -0.51
H -0.75 -3.73 -2.52
C 1.66 2.38 0.43
C -1.19 0.42 1.03
O 1.88 -0.09 1.18
C -0.36 1.10 1.84
C -1.39 -1.69 -1.94
O -0.03 -1.73 -2.35
H -0.72 1.66 2.69
H 0.22 -0.40 -0.47
H -0.26 -3.19 -0.82
S 1.40 1.16 1.68
C -0.82 -0.35 -0.15
C -0.61 -2.92 -1.81

CS(=O)(=O)/C=C/C=N/C=O, C5H7NO3S

Rotational constants (GHz): 3.660, 0.402, 0.395

17
CS(=O)(=O)/C=C/C=N/C=O
O -2.09 -1.37 -3.71
N -0.03 -1.10 -2.70
C 0.00 -0.20 0.77
H -0.47 -2.45 -4.24
O 1.06 -0.32 3.11
C 0.41 -0.33 -0.50
H -0.83 1.73 2.79
H -1.39 -1.39 -1.17
C -0.94 -1.69 -3.60
C 0.15 2.01 2.41
O 2.26 0.94 1.33
C -0.42 -0.99 -1.49
H 1.36 0.07 -0.81
H 0.08 2.66 1.54
S 1.04 0.55 1.97
H -0.94 -0.59 1.14
H 0.74 2.49 3.19